Enthalpies of isomers, computed (gas phase, 298.15 K):

C12H11NO4 (±0.7 kcal/mol)

isomer: relative enthalpy (kcal/mol)
COc1c(C(=O)NO)cc(O)c2ccccc12: 0.0
COc1ccc(-c2cc(OC(C)=O)no2)cc1: 7.2
COC(=O)c1cc(-c2ccc(OC)cc2)on1: 9.0
COC(=O)c1cc(-c2ccc(OC)cc2)no1: 10.2
O=C(OCCOc1cnoc1)c1ccccc1: 16.3

C12H10F4 (±0.3 kcal/mol)

Fc1ccc([C@H]2C[C@@H]2/C=C/C(F)(F)F)cc1: 0.0
Fc1ccc([C@H]2C[C@H]2/C=C/C(F)(F)F)cc1: 0.1
Fc1ccc([C@H]2C[C@@H]2/C=C\C(F)(F)F)cc1: 1.6
Fc1ccc([C@H]2C[C@H]2/C=C\C(F)(F)F)cc1: 2.0

C7H10O3 (±0.2 kcal/mol)

O=C(C[C@@H]1CO1)C[C@H]1CO1: 0.0
O=C(C[C@H]1CO1)C[C@H]1CO1: 0.1

C7H12ClNO (±0.2 kcal/mol)

CC(=O)CCN(C)/C=C/Cl: 0.0
CC(=O)CCN(C)/C=C\Cl: 1.7